Computed reaction energies (isolated molecules, 298.15 K, machine-learned potential, ±0.6 kcal/mol)

reaction: type, reaction enthalpy (kcal/mol)
ClCOC1CCOCN1 + Cl → COC1CCOCN1 + ClCl: reverse of the chlorination of a saturated carbon, 32.5